**Bond lengths and angles, calculated (isolated molecules, atoms numbered as in the SMILES, hydrogens last)**

COC/N=C/C=C/C(=O)OC

bond: length (Å)
C1-O2: 1.416
O2-C3: 1.403
C3-N4: 1.447
N4=C5: 1.274
C5-C6: 1.456
C6=C7: 1.339
C7-C8: 1.478
C8=O9: 1.206
C8-O10: 1.344
O10-C11: 1.431
C1-H12: 1.086
C1-H13: 1.093
C1-H14: 1.093
C3-H15: 1.094
C3-H16: 1.089
C5-H17: 1.092
C6-H18: 1.082
C7-H19: 1.081
C11-H20: 1.083
C11-H21: 1.087
C11-H22: 1.087

angle: value (degrees)
C1-O2-C3: 112.6
O2-C3-N4: 116.9
C3-N4-C5: 118.4
N4-C5-C6: 120.1
C5-C6-C7: 122.1
C6-C7-C8: 120.6
C7-C8-O9: 125.6
C7-C8-O10: 110.7
O9-C8-O10: 123.7
C8-O10-C11: 114.2

COC/N=C/C=C\C(=O)OC

bond: length (Å)
C1-O2: 1.409
O2-C3: 1.405
C3-N4: 1.431
N4=C5: 1.278
C5-C6: 1.461
C6=C7: 1.343
C7-C8: 1.478
C8=O9: 1.207
C8-O10: 1.346
O10-C11: 1.431
C1-H12: 1.094
C1-H13: 1.094
C1-H14: 1.085
C3-H15: 1.097
C3-H16: 1.097
C5-H17: 1.083
C6-H18: 1.083
C7-H19: 1.080
C11-H20: 1.087
C11-H21: 1.087
C11-H22: 1.084

angle: value (degrees)
C1-O2-C3: 111.1
O2-C3-N4: 113.8
C3-N4-C5: 118.6
N4-C5-C6: 117.0
C5-C6-C7: 127.2
C6-C7-C8: 125.3
C7-C8-O9: 127.3
C7-C8-O10: 109.7
O9-C8-O10: 123.0
C8-O10-C11: 114.3

COC/N=C\C=C/C(=O)OC

bond: length (Å)
C1-O2: 1.414
O2-C3: 1.395
C3-N4: 1.450
N4=C5: 1.278
C5-C6: 1.468
C6=C7: 1.344
C7-C8: 1.482
C8=O9: 1.206
C8-O10: 1.344
O10-C11: 1.432
C1-H12: 1.090
C1-H13: 1.095
C1-H14: 1.085
C3-H15: 1.091
C3-H16: 1.099
C5-H17: 1.082
C6-H18: 1.082
C7-H19: 1.081
C11-H20: 1.083
C11-H21: 1.087
C11-H22: 1.087

angle: value (degrees)
C1-O2-C3: 112.1
O2-C3-N4: 110.9
C3-N4-C5: 120.1
N4-C5-C6: 125.3
C5-C6-C7: 126.5
C6-C7-C8: 125.8
C7-C8-O9: 127.2
C7-C8-O10: 109.5
O9-C8-O10: 123.3
C8-O10-C11: 114.3

C=CC/C=N\C[N+](=O)[O-]

bond: length (Å)
C1=C2: 1.331
C2-C3: 1.503
C3-C4: 1.505
C4=N5: 1.274
N5-C6: 1.435
C6-N7: 1.514
N7=O8: 1.219
N7-O9: 1.218
C1-H10: 1.080
C1-H11: 1.082
C2-H12: 1.083
C3-H13: 1.093
C3-H14: 1.088
C4-H15: 1.089
C6-H16: 1.091
C6-H17: 1.083

angle: value (degrees)
C1-C2-C3: 123.6
C2-C3-C4: 109.9
C3-C4-N5: 130.6
C4-N5-C6: 119.1
N5-C6-N7: 111.7
C6-N7-O8: 116.1
C6-N7-O9: 118.1
O8-N7-O9: 125.8

CCO[C@@H]1CCSc2nonc21

bond: length (Å)
C1-C2: 1.508
C2-O3: 1.423
O3-C4: 1.414
C4-C5: 1.522
C5-C6: 1.523
C6-S7: 1.819
S7-C8: 1.735
C8:N9: 1.304
N9:O10: 1.381
O10:N11: 1.365
N11:C12: 1.301
C12-C4: 1.498
C12:C8: 1.426
C1-H13: 1.089
C1-H14: 1.088
C1-H15: 1.088
C2-H16: 1.092
C2-H17: 1.095
C4-H18: 1.094
C5-H19: 1.091
C5-H20: 1.090
C6-H21: 1.088
C6-H22: 1.087

angle: value (degrees)
C1-C2-O3: 107.7
C2-O3-C4: 113.7
O3-C4-C5: 106.7
O3-C4-C12: 111.3
C5-C4-C12: 109.3
C4-C5-C6: 111.9
C5-C6-S7: 113.7
C6-S7-C8: 97.5
S7-C8-N9: 124.4
S7-C8-C12: 126.3
N9-C8-C12: 109.2
C8-N9-O10: 105.1
N9-O10-N11: 111.2
O10-N11-C12: 106.1

CSc1nnccc1N(C)C

bond: length (Å)
C1-S2: 1.798
S2-C3: 1.757
C3:N4: 1.323
N4:N5: 1.341
N5:C6: 1.321
C6:C7: 1.397
C7:C8: 1.379
C8-N9: 1.397
N9-C10: 1.450
N9-C11: 1.462
C8:C3: 1.424
C1-H12: 1.085
C1-H13: 1.088
C1-H14: 1.085
C6-H15: 1.081
C7-H16: 1.079
C10-H17: 1.088
C10-H18: 1.088
C10-H19: 1.098
C11-H20: 1.097
C11-H21: 1.085
C11-H22: 1.088

angle: value (degrees)
C1-S2-C3: 100.4
S2-C3-N4: 117.4
S2-C3-C8: 119.0
N4-C3-C8: 123.5
C3-N4-N5: 120.8
N4-N5-C6: 118.3
N5-C6-C7: 124.1
C6-C7-C8: 118.3
C7-C8-N9: 124.3
C7-C8-C3: 114.9
N9-C8-C3: 120.6
C8-N9-C10: 115.5
C8-N9-C11: 115.5
C10-N9-C11: 110.8